Computed conformers (gas phase, atoms numbered as in the SMILES, hydrogens last, from a machine-learned potential, ±0.4 kJ/mol)

CC(C)CC(=O)c1cccc(C(C)(C)C)c1

conformer	shape	energy above the lowest (kJ/mol)
1	C1-C2-C4-C5 168°; C2-C4-C5-O6 -11°; C4-C5-C7-C8 7°; C10-C11-C12-C13 0°	0.0
2	C1-C2-C4-C5 168°; C2-C4-C5-O6 -11°; C4-C5-C7-C8 -174°; C10-C11-C12-C13 -180°	0.7
3	C1-C2-C4-C5 61°; C2-C4-C5-O6 -104°; C4-C5-C7-C8 -172°; C10-C11-C12-C13 0°	1.2
4	C1-C2-C4-C5 65°; C2-C4-C5-O6 -100°; C4-C5-C7-C8 4°; C10-C11-C12-C13 -59°	1.4
5	C1-C2-C4-C5 -65°; C2-C4-C5-O6 -67°; C4-C5-C7-C8 167°; C10-C11-C12-C13 178°	4.1

N[C@H](C(=O)O)c1ccc([N+](=O)[O-])cc1

conformer	shape	energy above the lowest (kJ/mol)
1	H15-N1-C2-C3 -153°; N1-C2-C3-O4 7°; C2-C3-O5-H18 -179°; N1-C2-C6-C7 -147°; C8-C9-N10-O11 -180°	0.0
2	H15-N1-C2-C3 158°; N1-C2-C3-O4 -29°; C2-C3-O5-H18 176°; N1-C2-C6-C7 -128°; C8-C9-N10-O11 -179°	0.3
3	H15-N1-C2-C3 -80°; N1-C2-C3-O4 160°; C2-C3-O5-H18 4°; N1-C2-C6-C7 26°; C8-C9-N10-O11 1°; hydrogen bond O5-H···N1 1.96 Å	1.8
4	H15-N1-C2-C3 93°; N1-C2-C3-O4 -167°; C2-C3-O5-H18 -3°; N1-C2-C6-C7 80°; C8-C9-N10-O11 -2°; hydrogen bond O5-H···N1 1.91 Å	4.5
5	H15-N1-C2-C3 -175°; N1-C2-C3-O4 -132°; C2-C3-O5-H18 179°; N1-C2-C6-C7 -140°; C8-C9-N10-O11 -179°	6.8

CS(=O)(=O)COC(=N)Cc1ccncc1

conformer	shape	energy above the lowest (kJ/mol)
1	C1-S2-C5-O6 68°; S2-C5-O6-C7 -99°; C5-O6-C7-N8 -6°; O6-C7-C9-C10 -82°; C7-C9-C10-C11 67°	0.0
2	C1-S2-C5-O6 -56°; S2-C5-O6-C7 -96°; C5-O6-C7-N8 -13°; O6-C7-C9-C10 -55°; C7-C9-C10-C11 123°	1.4
3	C1-S2-C5-O6 -66°; S2-C5-O6-C7 -98°; C5-O6-C7-N8 -16°; O6-C7-C9-C10 177°; C7-C9-C10-C11 -102°	3.9
4	C1-S2-C5-O6 61°; S2-C5-O6-C7 172°; C5-O6-C7-N8 3°; O6-C7-C9-C10 180°; C7-C9-C10-C11 -88°	5.6
5	C1-S2-C5-O6 -60°; S2-C5-O6-C7 -164°; C5-O6-C7-N8 -4°; O6-C7-C9-C10 -177°; C7-C9-C10-C11 82°	5.7

COc1ccc(/C=C(/C)C(C)=O)cc1

conformer	shape	energy above the lowest (kJ/mol)
1	C1-O2-C3-C4 -180°; C5-C6-C7-C8 -146°; C7-C8-C10-C11 60°	0.0
2	C1-O2-C3-C4 0°; C5-C6-C7-C8 148°; C7-C8-C10-C11 -59°	0.7